Computed positions (Å) and forces (eV/Å, ±0.009), one bond to hydrogen stretched or pressed. Atoms in the order of the SMILES, hydrogens last

| molecule | bond | relaxed length (Å) | length (Å) | force on H, away from its neighbour (eV/Å) | energy above the relaxed shape (eV) |
| --- | --- | --- | --- | --- | --- |
| CS[C@H](CO)CCCO | C6–H17 | 1.092 | 1.311 | -3.863 | 0.520 |

# CS[C@H](CO)CCCO

| atom | x (Å) | y (Å) | z (Å) | Fx (eV/Å) | Fy (eV/Å) | Fz (eV/Å) |
| --- | --- | --- | --- | --- | --- | --- |
| C1 | -0.280 | -2.078 | -1.584 | -0.005 | 0.018 | -0.002 |
| S2 | -1.357 | -0.698 | -1.151 | 0.024 | -0.037 | 0.023 |
| C3 | -0.147 | 0.560 | -0.636 | 0.184 | 0.175 | 0.110 |
| C4 | 0.621 | 1.100 | -1.836 | 0.003 | 0.044 | -0.033 |
| O5 | -0.220 | 1.598 | -2.851 | -0.021 | -0.020 | 0.010 |
| C6 | 0.814 | 0.094 | 0.452 | 1.701 | 2.581 | 0.860 |
| C7 | 0.157 | -0.498 | 1.692 | 0.132 | 0.194 | 0.049 |
| C8 | -0.840 | 0.437 | 2.356 | 0.016 | 0.040 | 0.007 |
| O9 | -0.286 | 1.712 | 2.655 | -0.057 | -0.024 | 0.020 |
| H10 | -0.930 | -2.860 | -1.967 | -0.008 | -0.012 | -0.011 |
| H11 | 0.432 | -1.804 | -2.358 | 0.002 | 0.000 | 0.003 |
| H12 | 0.247 | -2.457 | -0.711 | 0.004 | -0.009 | 0.003 |
| H13 | -0.780 | 1.363 | -0.254 | -0.010 | -0.004 | -0.005 |
| H14 | 1.242 | 1.934 | -1.508 | -0.010 | -0.022 | 0.008 |
| H15 | 1.290 | 0.323 | -2.224 | 0.004 | -0.012 | 0.000 |
| H16 | -0.914 | 0.939 | -2.976 | 0.003 | 0.010 | -0.011 |
| H17 | 1.531 | 1.135 | 0.800 | -2.087 | -3.079 | -1.042 |
| H18 | 1.511 | -0.634 | 0.030 | 0.117 | 0.155 | 0.058 |
| H19 | 0.937 | -0.764 | 2.411 | -0.007 | -0.004 | -0.006 |
| H20 | -0.369 | -1.422 | 1.439 | 0.004 | 0.007 | -0.046 |
| H21 | -1.243 | -0.031 | 3.258 | -0.002 | -0.005 | 0.007 |
| H22 | -1.678 | 0.631 | 1.690 | -0.004 | 0.003 | -0.006 |
| H23 | 0.383 | 1.596 | 3.332 | 0.015 | -0.001 | 0.004 |